## Bond dissociation enthalpy by substituent (computed, gas phase, 298.15 K, ±2 kJ/mol)

substituent,molecule,product,bond dissociation enthalpy (kJ/mol)
carbamoyl,C#Cc1ccc(C(N)=O)[nH]1,C#Cc1c[c]c(C(N)=O)[nH]1 + [H],497
tert-butyl,C#Cc1ccc(C(C)(C)C)[nH]1,C#Cc1c[c]c(C(C)(C)C)[nH]1 + [H],498
benzyl,C#Cc1ccc(Cc2ccccc2)[nH]1,C#Cc1c[c]c(Cc2ccccc2)[nH]1 + [H],500
mercapto,C#Cc1ccc(S)[nH]1,C#Cc1c[c]c(S)[nH]1 + [H],503
cyano,C#Cc1ccc(C#N)[nH]1,C#Cc1c[c]c(C#N)[nH]1 + [H],505

substituent,molecule,product,bond dissociation enthalpy (kJ/mol)
dimethylamino,CC(CF)OC(=O)CN(C)C,C[CH]OC(=O)CN(C)C + [CH2]F,376
2-oxopropyl,CC(=O)CCC(=O)OC(C)CF,C[CH]OC(=O)CCC(C)=O + [CH2]F,377
carboxy,CC(CF)OC(=O)CC(=O)O,C[CH]OC(=O)CC(=O)O + [CH2]F,378
acetyl,CC(=O)CC(=O)OC(C)CF,C[CH]OC(=O)CC(C)=O + [CH2]F,379
2-thienyl,CC(CF)OC(=O)Cc1cccs1,C[CH]OC(=O)Cc1cccs1 + [CH2]F,380

substituent,molecule,product,bond dissociation enthalpy (kJ/mol)
4-nitrophenyl,C=C(C)CC(=N)c1ccc([N+](=O)[O-])cc1,[CH2]C(=C)C + N=[C]c1ccc([N+](=O)[O-])cc1,316
vinyl,C=CC(=N)CC(=C)C,C=C[C]=N + [CH2]C(=C)C,317
H,C=C(C)CC=N,[CH2]C(=C)C + [CH]=N,318
carboxymethyl,C=C(C)CC(=N)CC(=O)O,[CH2]C(=C)C + N=[C]CC(=O)O,327
hydroxymethyl,C=C(C)CC(=N)CO,[CH2]C(=C)C + N=[C]CO,330